Calculated positions (Å), a molecule relaxed and distorted. Atoms in the order of the SMILES, hydrogens last

**Fc1ccc([C@H](Cl)Cc2ccccc2)cc1**

Relaxed:
atom x y z
F1 -0.422 -2.713 3.670
C2 0.028 -1.710 2.899
C3 0.798 -2.014 1.793
C4 1.259 -0.965 1.003
C5 0.952 0.355 1.316
C6 1.381 1.451 0.382
Cl7 2.129 2.817 1.286
C8 0.225 2.002 -0.458
C9 -0.359 0.929 -1.336
C10 -1.465 0.187 -0.926
C11 -1.969 -0.835 -1.722
C12 -1.368 -1.131 -2.941
C13 -0.263 -0.397 -3.359
C14 0.236 0.625 -2.561
C15 0.176 0.624 2.443
C16 -0.291 -0.408 3.245
H17 1.029 -3.043 1.562
H18 1.854 -1.182 0.126
H19 2.164 1.080 -0.276
H20 0.602 2.826 -1.063
H21 -0.533 2.403 0.217
H22 -1.930 0.408 0.026
H23 -2.829 -1.400 -1.390
H24 -1.762 -1.923 -3.563
H25 0.205 -0.617 -4.309
H26 1.093 1.199 -2.893
H27 -0.052 1.648 2.705
H28 -0.889 -0.219 4.124

6.166 eV higher:
atom x y z
F1 -0.514 -2.694 3.702
C2 0.063 -1.782 2.971
C3 0.641 -2.193 1.788
C4 1.324 -0.887 1.078
C5 0.981 0.455 1.292
C6 1.348 1.517 0.385
Cl7 2.087 2.839 1.206
C8 0.222 2.103 -0.471
C9 -0.429 1.022 -1.254
C10 -1.563 0.206 -0.922
C11 -2.131 -0.813 -1.908
C12 -1.324 -1.339 -3.053
C13 -0.301 -0.396 -3.367
C14 0.249 0.572 -2.597
C15 0.245 0.506 2.366
C16 -0.290 -0.434 3.214
H17 0.994 -3.002 1.664
H18 1.836 -1.157 0.108
H19 2.073 1.131 -0.352
H20 0.623 2.969 -1.044
H21 -0.522 2.489 0.003
H22 -2.017 0.310 0.038
H23 -2.829 -1.412 -1.308
H24 -1.784 -2.011 -3.590
H25 0.229 -0.508 -4.363
H26 1.069 1.290 -2.876
H27 0.019 1.706 2.661
H28 -0.982 -0.205 4.013